# Enthalpies of isomers (calculated, isolated molecules, 298.15 K)

## C9H7N7 (±0.011 eV)

isomer: ΔH relative to the lowest isomer listed (eV)
Cc1nccn1/C=N/c1cnnc(C#N)n1: 0.000
Cc1nccn1/C=N\c1cnnc(C#N)n1: 0.301

## C17H23N2O3PS (±0.015 eV)

CP(C)[C@H]1S[C@H](Nc2oc3ccccc3c2CO)[C@@H]2NCOC[C@@H]21: 0.000
CP(C)[C@H]1S[C@H](Nc2oc3ccccc3c2CO)[C@@H]2NCOC[C@H]21: 0.079
CP(C)[C@H]1S[C@@H](Nc2oc3ccccc3c2CO)[C@H]2NCOC[C@H]21: 0.120
CP(C)[C@H]1S[C@H](Nc2oc3ccccc3c2CO)[C@H]2NCOC[C@@H]21: 0.198

## C9H5F3N2OS (±0.03 eV)

FC(F)(F)Oc1ccnc(-c2cccs2)n1: 0.000
FC(F)(F)c1nsc(Oc2ccccc2)n1: 0.550
FC(F)(F)c1ccccc1Oc1nncs1: 1.245

## C15H24ClNOS (±0.013 eV)

C[C@H]1C[C@@H](C(C)(C)C)[C@H](Cl)C[C@H]1OCc1cnsc1: 0.000
C[C@H]1C[C@H](C(C)(C)C)[C@@H](Cl)C[C@@H]1OCc1cnsc1: 0.023
C[C@H]1C[C@H](C(C)(C)C)[C@H](Cl)C[C@@H]1OCc1cnsc1: 0.047
C[C@H]1C[C@H](C(C)(C)C)[C@@H](Cl)C[C@H]1OCc1cnsc1: 0.091